Relaxed molecules, computed positions (Å). Atoms in the order of the SMILES, hydrogens last

C#CCOC(=O)COS(C)(=O)=O:

Bonds of each atom but hydrogen, with their lengths:
C1: C2 1.203, H13 1.062
C2: C1 1.203, C3 1.459
C3: C2 1.459, O4 1.438, H14 1.086, H15 1.087
O4: C3 1.438, C5 1.341
C5: O4 1.341, O6 1.199, C7 1.512
O6: C5 1.199
C7: C5 1.512, O8 1.420, H16 1.087, H17 1.086
O8: C7 1.420, S9 1.599
S9: O8 1.599, C10 1.752, O11 1.418, O12 1.428
C10: S9 1.752, H18 1.085, H19 1.087, H20 1.084
O11: S9 1.418
O12: S9 1.428

C1: at (0.982, 2.176, 3.639)
C2: at (0.263, 2.228, 2.676)
C3: at (-0.620, 2.296, 1.517)
O4: at (-1.160, 1.004, 1.190)
C5: at (-0.346, 0.214, 0.474)
O6: at (0.740, 0.526, 0.073)
C7: at (-1.016, -1.126, 0.272)
O8: at (-0.244, -1.989, -0.550)
S9: at (-0.288, -1.755, -2.131)
C10: at (1.379, -1.321, -2.453)
O11: at (-0.554, -3.017, -2.721)
O12: at (-1.140, -0.637, -2.381)
H13: at (1.621, 2.131, 4.486)
H14: at (-1.487, 2.913, 1.732)
H15: at (-0.088, 2.693, 0.656)
H16: at (-2.011, -0.972, -0.137)
H17: at (-1.099, -1.626, 1.233)
H18: at (2.007, -2.151, -2.145)
H19: at (1.450, -1.168, -3.527)
H20: at (1.611, -0.418, -1.900)

C=C[C@@H](N)C(=O)NC:

Bonds of each atom but hydrogen, with their lengths:
C1: C2 1.331, H9 1.082, H10 1.080
C2: C1 1.331, C3 1.506, H11 1.082
C3: C2 1.506, N4 1.458, C5 1.534, H12 1.094
N4: C3 1.458, H13 1.009, H14 1.013
C5: C3 1.534, O6 1.221, N7 1.346
O6: C5 1.221
N7: C5 1.346, C8 1.446, H15 1.005
C8: N7 1.446, H16 1.087, H17 1.086, H18 1.090

C1: at (-0.883, -0.208, -2.797)
C2: at (0.095, -0.395, -1.914)
C3: at (0.353, 0.485, -0.719)
N4: at (-0.677, 1.467, -0.403)
C5: at (0.689, -0.398, 0.490)
O6: at (1.418, -1.371, 0.378)
N7: at (0.140, -0.002, 1.653)
C8: at (0.439, -0.686, 2.891)
H9: at (-1.580, 0.616, -2.722)
H10: at (-1.010, -0.883, -3.631)
H11: at (0.778, -1.228, -2.016)
H12: at (1.280, 1.036, -0.903)
H13: at (-0.627, 2.247, -1.041)
H14: at (-1.594, 1.052, -0.517)
H15: at (-0.360, 0.870, 1.635)
H16: at (0.458, -1.757, 2.709)
H17: at (-0.331, -0.455, 3.621)
H18: at (1.410, -0.392, 3.289)